# Isomers, computed (gas phase, 298.15 K)

## C13H21F3N4 (±1.3 kJ/mol)

isomer	ΔH relative to the lowest isomer listed (kJ/mol)
FC(F)(F)[C@@H]1CCCC[C@H](CCCc2nnn[nH]2)CC1	6.3
FC(F)(F)[C@@H]1CCCC[C@@H](CCCc2nnn[nH]2)CC1	0.0

## C8H18NO2P (±0.9 kJ/mol)

isomer	ΔH relative to the lowest isomer listed (kJ/mol)
CNC[P@@](C)[C@@]1(OC)CCOC1	1.8
CNC[P@@](C)[C@]1(OC)CCOC1	0.0

## C7H11BrO3 (±0.9 kJ/mol)

isomer	ΔH relative to the lowest isomer listed (kJ/mol)
COC(=O)[C@@H]1CCC[C@H](Br)O1	5.5
COC(=O)[C@@H]1CCC[C@@H](Br)O1	0.0

## C6H11NO (±0.8 kJ/mol)

isomer	ΔH relative to the lowest isomer listed (kJ/mol)
C/N=C(/CO)C1CC1	0.0
C/N=C(\CO)C1CC1	18.4

## C11H6ClF3N2O (±3 kJ/mol)

isomer	ΔH relative to the lowest isomer listed (kJ/mol)
FC(F)(F)Oc1nccc(-c2ccc(Cl)cc2)n1	5.4
FC(F)(F)Oc1ccnc(-c2ccc(Cl)cc2)n1	0.0

## C14H16N2O6S2 (±4 kJ/mol)

isomer	ΔH relative to the lowest isomer listed (kJ/mol)
CC[C@@](C)(Oc1cc(S(C)(=O)=O)cc2snnc12)C(=O)OC(C)=O	12.0
NS(=O)(=O)c1cc(S(=O)(=O)[C@@H](CO)CC(=O)c2ccccc2)c[nH]1	0.0
C[C@@H](O)/C(=N\O)c1ccc2nc(S(C)(=O)=O)cc(S(C)(=O)=O)c2c1	146.9

## C10H18O2 (±0.9 kJ/mol)

isomer	ΔH relative to the lowest isomer listed (kJ/mol)
CC(C)(C)[C@@]12O[C@@H]1CCC[C@@H]2O	0.0
CC(C)(C)[C@@]12O[C@@H]1CCC[C@H]2O	15.2

## C13H13FO2 (±1.1 kJ/mol)

isomer	ΔH relative to the lowest isomer listed (kJ/mol)
O=C(/C=C(/O)c1ccc(F)cc1)CC1CC1	56.2
O=C(/C=C(\O)c1ccc(F)cc1)CC1CC1	0.0